Computed reaction enthalpies from bond strengths (gas phase, 298.15 K, bond dissociation enthalpies in kcal/mol, ±0.5 kcal/mol)

CCC(N)CC(=O)O + Cl → O=C(O)CCl + CCCN; broken C-C in CCC(N)CC(=O)O 81.1, Cl-H in Cl 103.0; formed C-Cl in O=C(O)CCl 75.9, C-H in CCCN 92.3; ΔH 184.1 - 168.2 = 15.9 kcal/mol

O=P(O)(O)OC1CCCO1 + N → NC1CCCO1 + O=P(O)(O)O; broken C-O in O=P(O)(O)OC1CCCO1 97.9, N-H in N 107.2; formed C-N in NC1CCCO1 87.5, O-H in O=P(O)(O)O 114.7; ΔH 205.1 - 202.2 = 2.9 kcal/mol

COC(=O)CC(=O)C(=O)Cc1ccco1 + C → CCc1ccco1 + COC(=O)CC(=O)C=O; broken C-C in COC(=O)CC(=O)C(=O)Cc1ccco1 67.0, C-H in C 104.7; formed C-C in CCc1ccco1 74.6, C-H in COC(=O)CC(=O)C=O 87.4; ΔH 171.7 - 162.0 = 9.7 kcal/mol

CCc1ccnc(C(C)C)c1 + CCl → CCc1ccnc(C(C)(C)C)c1 + Cl; broken C-H in CCc1ccnc(C(C)C)c1 86.7, C-Cl in CCl 83.6; formed C-C in CCc1ccnc(C(C)(C)C)c1 76.2, H-Cl in Cl 103.0; ΔH 170.3 - 179.2 = -8.9 kcal/mol

COCNC(=O)C(N)CO + N → COCNC(=O)C(N)N + CO; broken C-C in COCNC(=O)C(N)CO 79.9, N-H in N 107.2; formed C-N in COCNC(=O)C(N)N 80.6, C-H in CO 96.0; ΔH 187.1 - 176.6 = 10.5 kcal/mol